Bond lengths and angles (calculated, isolated molecules, atoms numbered as in the SMILES, hydrogens last):

**Fc1ccc([C@H]2O[C@@H]2C(F)F)cc1**

bond	length (Å)
F1-C2	1.342
C2:C3	1.382
C3:C4	1.390
C4:C5	1.392
C5-C6	1.483
C6-O7	1.435
O7-C8	1.419
C8-C9	1.501
C9-F10	1.358
C9-F11	1.352
C5:C12	1.393
C12:C13	1.389
C13:C2	1.384
C8-C6	1.466

angle	value (degrees)
F1-C2-C3	118.8
F1-C2-C13	118.8
C3-C2-C13	122.4
C2-C3-C4	118.4
C3-C4-C5	120.7
C4-C5-C6	119.5
C4-C5-C12	119.5
C6-C5-C12	121.0
C5-C6-O7	116.9
C5-C6-C8	121.2
O7-C6-C8	58.5
C6-O7-C8	61.8
O7-C8-C9	115.1
O7-C8-C6	59.7

**C(#Cc1cnccn1)c1ccc(C[C@H]2CCCNCC2)cc1**

bond	length (Å)
C1#C2	1.211
C2-C3	1.427
C3:C4	1.402
C4:N5	1.328
N5:C6	1.335
C6:C7	1.390
C7:N8	1.331
C1-C9	1.426
C9:C10	1.398
C10:C11	1.389
C11:C12	1.394
C12-C13	1.503
C13-C14	1.536
C14-C15	1.531
C15-C16	1.528
C16-C17	1.520
C17-N18	1.460
N18-C19	1.461
C19-C20	1.526
C12:C21	1.398
C21:C22	1.386
N8:C3	1.341
C22:C9	1.400
C20-C14	1.531

angle	value (degrees)
C2-C1-C9	178.6
C1-C2-C3	178.4
C2-C3-C4	120.2
C2-C3-N8	118.4
C4-C3-N8	121.4
C3-C4-N5	122.4
C4-N5-C6	115.9
N5-C6-C7	121.9
C6-C7-N8	122.6
C7-N8-C3	115.8
C1-C9-C10	120.3
C1-C9-C22	120.7
C10-C9-C22	119.0
C9-C10-C11	120.1

**C=C[C@H](S/C=C/[S@](C)=O)c1ccc(F)cc1**

bond	length (Å)
C1=C2	1.332
C2-C3	1.495
C3-S4	1.837
S4-C5	1.739
C5=C6	1.334
C6-S7	1.774
S7-C8	1.799
S7=O9	1.482
C3-C10	1.508
C10:C11	1.396
C11:C12	1.389
C12:C13	1.384
C13-F14	1.343
C13:C15	1.382
C15:C16	1.391
C16:C10	1.392

angle	value (degrees)
C1-C2-C3	123.2
C2-C3-S4	110.8
C2-C3-C10	113.3
S4-C3-C10	106.9
C3-S4-C5	99.8
S4-C5-C6	124.5
C5-C6-S7	117.5
C6-S7-C8	96.5
C6-S7-O9	107.0
C8-S7-O9	106.6
C3-C10-C11	121.0
C3-C10-C16	120.0
C11-C10-C16	119.0
C10-C11-C12	120.8